## Conformers (computed, isolated molecules, atoms numbered as in the SMILES, hydrogens last, from a machine-learned potential, ±0.004 eV)

### CN(C)[C@@H]1C=CCC[C@@H]1Oc1ccccc1

conformer: shape, relative energy (eV)
1: C1-N2-C4-C5 57°; C8-C9-O10-C11 76°; C9-O10-C11-C12 7°, 0.000
2: C1-N2-C4-C5 56°; C8-C9-O10-C11 82°; C9-O10-C11-C12 178°, 0.000
3: C1-N2-C4-C5 -81°; C8-C9-O10-C11 129°; C9-O10-C11-C12 37°, 0.043
4: C1-N2-C4-C5 69°; C8-C9-O10-C11 153°; C9-O10-C11-C12 3°, 0.046
5: C1-N2-C4-C5 -82°; C8-C9-O10-C11 78°; C9-O10-C11-C12 -177°, 0.051

### CN(C)[C@@H]1C=CCC[C@H]1Oc1ccccc1

1: C1-N2-C4-C5 -161°; C8-C9-O10-C11 -82°; C9-O10-C11-C12 2°, 0.000
2: C1-N2-C4-C5 -66°; C8-C9-O10-C11 -163°; C9-O10-C11-C12 178°, 0.031
3: C1-N2-C4-C5 69°; C8-C9-O10-C11 -76°; C9-O10-C11-C12 176°, 0.061
4: C1-N2-C4-C5 68°; C8-C9-O10-C11 -164°; C9-O10-C11-C12 -165°, 0.068

### CN(C)[C@@H]1C=CCC[C@@H]1[Si](C)(C)C

1: C1-N2-C4-C5 50°; C8-C9-Si10-C11 -52°, 0.000
2: C1-N2-C4-C5 -162°; C8-C9-Si10-C11 35°, 0.057

### CN(C)[C@@H]1C=CCC[C@H]1[Si](C)(C)C

1: C1-N2-C4-C5 -71°; C8-C9-Si10-C11 -152°, 0.000
2: C1-N2-C4-C5 49°; C8-C9-Si10-C11 174°, 0.071
3: C1-N2-C4-C5 -159°; C8-C9-Si10-C11 -40°, 0.093
4: C1-N2-C4-C5 -62°; C8-C9-Si10-C11 -40°, 0.121